Conformers of NC(=O)[C@@H]1C[C@H]2CCC[C@@H]2[C@H](CN[C@@H]2NC[C@H]3NCC[C@H]3O2)C1 (computed, gas phase, atoms numbered as in the SMILES, hydrogens last, ±0.1 kcal/mol):

| conformer | shape | energy above the lowest (kcal/mol) |
| --- | --- | --- |
| 1 | H24-N1-C2-O3 -173°; N1-C2-C4-C5 100°; C10-C11-C12-N13 178°; C11-C12-N13-C14 -177°; C12-N13-C14-N15 -169° | 0.00 |
| 2 | H24-N1-C2-O3 -1°; N1-C2-C4-C5 -133°; C10-C11-C12-N13 76°; C11-C12-N13-C14 -174°; C12-N13-C14-N15 -165° | 1.54 |
| 3 | H24-N1-C2-O3 -176°; N1-C2-C4-C5 -131°; C10-C11-C12-N13 178°; C11-C12-N13-C14 -175°; C12-N13-C14-N15 -169° | 1.71 |
| 4 | H24-N1-C2-O3 176°; N1-C2-C4-C5 -136°; C10-C11-C12-N13 -180°; C11-C12-N13-C14 177°; C12-N13-C14-N15 176° | 1.80 |